Isomers (computed, gas phase, 298.15 K):

C7H10FNO2 (±0.9 kJ/mol)

isomer: relative enthalpy (kJ/mol)
C=C[C@@H](N/C=C\F)OC(C)=O: 0.0
C=C[C@@H](N/C=C/F)OC(C)=O: 11.1

C3H4N4O (±0.8 kJ/mol)

O/N=C/n1nccn1: 4.0
O/N=C\n1nccn1: 0.0

C5H10BrNO2 (±1.7 kJ/mol)

NCCC(=O)C[C@@H](O)Br: 13.7
CN(CCO)C(=O)CBr: 23.8
CN(CBr)C(=O)CCO: 0.0
COCC(=O)N(C)CBr: 60.6
COCN(C)C(=O)CBr: 56.6

C11H14O2 (±1 kJ/mol)

c1coc([C@@H]2CC[C@@H]([C@@H]3CO3)C2)c1: 0.0
c1coc([C@@H]2CC[C@H]([C@@H]3CO3)C2)c1: 0.0
c1coc([C@@H]2CC[C@@H]([C@H]3CO3)C2)c1: 0.5
c1coc([C@@H]2CC[C@H]([C@H]3CO3)C2)c1: 1.4